Conformers, computed (isolated molecules, atoms numbered as in the SMILES, hydrogens last, ±0.4 kJ/mol):

CCOc1cncc([C@H](c2ccc3cnccc3c2)S(N)(=O)=O)c1:

conformer	shape	energy above the lowest (kJ/mol)
1	C1-C2-O3-C4 179°; C2-O3-C4-C5 -180°; C7-C8-C9-C10 -94°; C8-C9-C10-C11 -50°; C8-C9-S20-N21 -172°	0.00
2	C1-C2-O3-C4 -180°; C2-O3-C4-C5 180°; C7-C8-C9-C10 -128°; C8-C9-C10-C11 -81°; C8-C9-S20-N21 -61°	0.06
3	C1-C2-O3-C4 179°; C2-O3-C4-C5 -177°; C7-C8-C9-C10 -93°; C8-C9-C10-C11 -48°; C8-C9-S20-N21 -171°	0.10
4	C1-C2-O3-C4 179°; C2-O3-C4-C5 -179°; C7-C8-C9-C10 -123°; C8-C9-C10-C11 -79°; C8-C9-S20-N21 -61°	0.18
5	C1-C2-O3-C4 178°; C2-O3-C4-C5 -177°; C7-C8-C9-C10 -95°; C8-C9-C10-C11 133°; C8-C9-S20-N21 -173°	0.85

CCOc1cncc(OC(F)(F)F)c1S(=O)(=O)Nc1nncs1:

conformer	shape	energy above the lowest (kJ/mol)
1	C1-C2-O3-C4 -170°; C2-O3-C4-C5 -15°; C7-C8-O9-C10 70°; C8-O9-C10-F11 166°; C8-C14-S15-O16 -108°	0.00
2	C1-C2-O3-C4 -170°; C2-O3-C4-C5 -14°; C7-C8-O9-C10 -91°; C8-O9-C10-F11 -53°; C8-C14-S15-O16 -116°	0.65
3	C1-C2-O3-C4 -91°; C2-O3-C4-C5 16°; C7-C8-O9-C10 -69°; C8-O9-C10-F11 -45°; C8-C14-S15-O16 108°	7.83
4	C1-C2-O3-C4 -82°; C2-O3-C4-C5 3°; C7-C8-O9-C10 -8°; C8-O9-C10-F11 -176°; C8-C14-S15-O16 -18°	13.29
5	C1-C2-O3-C4 -78°; C2-O3-C4-C5 -4°; C7-C8-O9-C10 -88°; C8-O9-C10-F11 67°; C8-C14-S15-O16 -119°	28.71

CCOc1cncc(Oc2cnc(N)c([N+](=O)[O-])n2)c1:

conformer	shape	energy above the lowest (kJ/mol)
1	C1-C2-O3-C4 -176°; C2-O3-C4-C5 176°; C7-C8-O9-C10 -139°; C8-O9-C10-C11 175°; N12-C13-N14-H29 -9°; hydrogen bond N14-H···O18 1.99 Å	0.00
2	C1-C2-O3-C4 -75°; C2-O3-C4-C5 173°; C7-C8-O9-C10 -128°; C8-O9-C10-C11 -179°; N12-C13-N14-H29 -172°; hydrogen bond N14-H···O17 1.98 Å	2.89
3	C1-C2-O3-C4 -180°; C2-O3-C4-C5 0°; C7-C8-O9-C10 -122°; C8-O9-C10-C11 -178°; N12-C13-N14-H29 -172°; hydrogen bond N14-H···O18 1.98 Å	4.34
4	C1-C2-O3-C4 -180°; C2-O3-C4-C5 -2°; C7-C8-O9-C10 72°; C8-O9-C10-C11 -174°; N12-C13-N14-H29 -173°; hydrogen bond N14-H···O18 1.97 Å	5.36
5	C1-C2-O3-C4 -180°; C2-O3-C4-C5 0°; C7-C8-O9-C10 68°; C8-O9-C10-C11 -173°; N12-C13-N14-H29 176°; hydrogen bond N14-H···O17 1.97 Å	5.49

CCOc1cncc(Oc2cnsc2)n1:

conformer	shape	energy above the lowest (kJ/mol)
1	C1-C2-O3-C4 -179°; C2-O3-C4-C5 180°; C7-C8-O9-C10 175°; C8-O9-C10-C11 -62°	0.00
2	C1-C2-O3-C4 -80°; C2-O3-C4-C5 179°; C7-C8-O9-C10 176°; C8-O9-C10-C11 -63°	1.00
3	C1-C2-O3-C4 -177°; C2-O3-C4-C5 178°; C7-C8-O9-C10 175°; C8-O9-C10-C11 141°	2.26
4	C1-C2-O3-C4 -79°; C2-O3-C4-C5 178°; C7-C8-O9-C10 178°; C8-O9-C10-C11 137°	3.57

CCOc1cncc2cc3c(cc12)CC[C@H]3C(N)=O:

conformer	shape	energy above the lowest (kJ/mol)
1	C1-C2-O3-C4 179°; C2-O3-C4-C5 0°; C15-C16-C17-N18 129°; C16-C17-N18-H34 180°	0.00
2	C1-C2-O3-C4 -179°; C2-O3-C4-C5 0°; C15-C16-C17-N18 86°; C16-C17-N18-H34 -180°	2.82
3	C1-C2-O3-C4 180°; C2-O3-C4-C5 0°; C15-C16-C17-N18 -155°; C16-C17-N18-H34 11°	4.24
4	C1-C2-O3-C4 -77°; C2-O3-C4-C5 -5°; C15-C16-C17-N18 130°; C16-C17-N18-H34 -6°	5.23
5	C1-C2-O3-C4 78°; C2-O3-C4-C5 4°; C15-C16-C17-N18 130°; C16-C17-N18-H34 -6°	5.25

CCOc1cncc2cc3cnccc3cc12:

conformer	shape	energy above the lowest (kJ/mol)
1	C1-C2-O3-C4 180°; C2-O3-C4-C5 0°	0.00
2	C1-C2-O3-C4 78°; C2-O3-C4-C5 3°	5.38